Conformers, calculated (isolated molecules, atoms numbered as in the SMILES, hydrogens last, from a machine-learned potential, ±0.4 kJ/mol)

CC(C)COC(=O)OCB(O)O:

conformer	shape	ΔE (kJ/mol)
1	C1-C2-C4-O5 -177°; C2-C4-O5-C6 85°; C4-O5-C6-O7 1°; O5-C6-O8-C9 175°; C6-O8-C9-B10 73°; hydrogen bond O12-H···O7 1.88 Å	0.0
2	C1-C2-C4-O5 63°; C2-C4-O5-C6 -175°; C4-O5-C6-O7 -2°; O5-C6-O8-C9 174°; C6-O8-C9-B10 73°; hydrogen bond O12-H···O7 1.87 Å	1.2
3	C1-C2-C4-O5 177°; C2-C4-O5-C6 -82°; C4-O5-C6-O7 -2°; O5-C6-O8-C9 -180°; C6-O8-C9-B10 72°	5.5

CC(C)COC(=O)OCC#N:

conformer	shape	ΔE (kJ/mol)
1	C1-C2-C4-O5 -62°; C2-C4-O5-C6 178°; C4-O5-C6-O7 0°; O5-C6-O8-C9 178°; C6-O8-C9-C10 -79°	0.0
2	C1-C2-C4-O5 59°; C2-C4-O5-C6 84°; C4-O5-C6-O7 2°; O5-C6-O8-C9 -177°; C6-O8-C9-C10 80°	0.0
3	C1-C2-C4-O5 175°; C2-C4-O5-C6 103°; C4-O5-C6-O7 3°; O5-C6-O8-C9 178°; C6-O8-C9-C10 -77°	0.8
4	C1-C2-C4-O5 59°; C2-C4-O5-C6 84°; C4-O5-C6-O7 2°; O5-C6-O8-C9 -179°; C6-O8-C9-C10 180°	1.3
5	C1-C2-C4-O5 176°; C2-C4-O5-C6 179°; C4-O5-C6-O7 0°; O5-C6-O8-C9 180°; C6-O8-C9-C10 180°	1.4